Reaction enthalpies from bond strengths, calculated (isolated molecules, 298.15 K, bond dissociation enthalpies in kJ/mol, ±2 kJ/mol):

CC(C)(C)c1ccc(N[N+](=O)[O-])cc1 + Cl -> CC(C)(C)c1ccc(N[N+](=O)[O-])c(Cl)c1 + [H][H]; broken C-H in CC(C)(C)c1ccc(N[N+](=O)[O-])cc1 473.9, Cl-H in Cl 431.1; formed C-Cl in CC(C)(C)c1ccc(N[N+](=O)[O-])c(Cl)c1 408.0, H-H in [H][H] 435.4; ΔH 905.0 - 843.4 = 61.6 kJ/mol

N#Cc1ccc(C(=O)O)cc1 + Cl -> O=C(O)Cl + N#Cc1ccccc1; broken C-C in N#Cc1ccc(C(=O)O)cc1 443.7, Cl-H in Cl 431.1; formed C-Cl in O=C(O)Cl 352.0, C-H in N#Cc1ccccc1 473.4; ΔH 874.8 - 825.4 = 49.4 kJ/mol